**Tautomeric equilibria, calculated (gas phase, 298.15 K, from a machine-learned potential, ±1.9 kJ/mol)**

tautomer A: tautomer B; ΔH (A to B) (kJ/mol); ΔG (A to B) (kJ/mol)
C#CCOC(=O)NCC#N: C#CCOC(O)=NCC#N; 71.7; 72.3